Distorted molecules, calculated positions (Å) and forces (eV/Å, ±0.009). Atoms in the order of the SMILES, hydrogens last

# CN(C)[C@H]1CCC=C1CC(=O)O

Energy above the relaxed shape: 0.252 eV

{"atoms": ["C", "N", "C", "C", "C", "C", "C", "C", "C", "C", "O", "O", "H", "H", "H", "H", "H", "H", "H", "H", "H", "H", "H", "H", "H", "H", "H"],
 "positions": [[0.422, -1.177, 2.209], [-0.01, -0.142, 1.277], [-1.399, 0.222, 1.525], [0.265, -0.525, -0.116], [-0.573, -1.66, -0.734], [-0.728, -1.334, -2.268], [-0.429, 0.177, -2.241], [0.059, 0.623, -1.082], [0.433, 2.038, -0.755], [1.85, 2.191, -0.219], [2.708, 2.801, -0.798], [2.077, 1.611, 0.966], [1.478, -1.387, 2.055], [-0.146, -2.106, 2.088], [0.284, -0.821, 3.229], [-1.751, 0.903, 0.754], [-1.467, 0.72, 2.491], [-2.065, -0.648, 1.544], [1.326, -0.799, -0.13], [-1.577, -1.637, -0.311], [-0.152, -2.646, -0.548], [0.138, -1.813, -2.797], [-1.6, -1.603, -2.681], [-0.592, 0.796, -3.114], [0.344, 2.664, -1.639], [-0.242, 2.43, 0.012], [1.273, 1.103, 1.246]],
 "forces": [[-0.007, 0.028, 0.013], [-0.006, -0.036, -0.027], [-0.012, -0.02, 0.014], [-0.07, 0.001, -0.242], [-0.578, -0.129, -0.548], [5.292, 1.64, 2.434], [-0.629, -0.515, -0.383], [-0.021, -0.257, -0.059], [0.048, 0.003, -0.046], [0.004, 0.011, -0.007], [0.002, 0.0, 0.0], [-0.017, -0.014, 0.016], [0.008, -0.001, -0.002], [-0.011, -0.021, 0.002], [0.002, -0.005, -0.009], [-0.004, 0.009, -0.01], [0.004, 0.005, 0.007], [0.006, 0.008, 0.0], [-0.015, 0.003, 0.004], [0.018, -0.036, 0.159], [-0.004, -0.003, -0.034], [-0.906, 0.195, 0.137], [-3.144, -0.933, -1.439], [0.025, 0.083, 0.031], [0.001, -0.008, 0.011], [-0.003, -0.02, -0.016], [0.016, 0.011, -0.008]]}

# C[Si](C)(C)/C=C\CBr

Energy above the relaxed shape: 1.205 eV

{"atoms": ["C", "Si", "C", "C", "C", "C", "C", "Br", "H", "H", "H", "H", "H", "H", "H", "H", "H", "H", "H", "H", "H"],
 "positions": [[-1.638, 0.087, -1.965], [-0.259, -0.118, -0.743], [-0.225, -1.861, -0.182], [1.291, 0.508, -1.442], [-0.805, 0.963, 0.756], [-0.145, 1.185, 1.981], [1.023, 0.391, 2.255], [0.741, -0.855, 3.791], [-1.455, -0.556, -2.848], [-2.629, -0.273, -1.574], [-1.721, 1.173, -2.327], [0.657, -2.123, 0.568], [-1.11, -2.26, 0.19], [0.07, -2.546, -1.074], [1.569, -0.113, -2.308], [2.104, 0.36, -0.849], [1.269, 1.577, -1.733], [-1.712, 1.532, 0.656], [-0.476, 1.738, 2.742], [1.863, 1.109, 2.659], [1.534, -0.154, 1.475]],
 "forces": [[-0.903, 0.539, -0.904], [-1.655, 0.942, 1.492], [4.444, -1.999, -0.858], [-0.767, 0.435, -2.424], [1.471, 0.599, 2.155], [-0.86, -3.502, -5.996], [3.66, 1.499, 2.1], [0.024, 0.24, -0.52], [0.034, 0.416, 0.23], [0.872, 0.595, -0.167], [-0.027, -1.583, 0.529], [-1.891, 0.73, -1.219], [-1.617, -0.437, 0.821], [-0.561, 1.086, 1.135], [-0.366, 0.379, -0.197], [2.247, -0.166, 2.158], [-0.139, -0.663, 0.067], [-0.424, 0.309, -0.258], [-1.521, 2.288, 2.558], [-1.426, -1.407, -0.451], [-0.594, -0.299, -0.253]]}